Calculated conformers of C=C[C@@H](F)C[C@H](C=C)c1ccc(N)cc1 (gas phase, atoms numbered as in the SMILES, hydrogens last, from a machine-learned potential, ±0.4 kJ/mol)

conformer,shape,ΔE (kJ/mol)
1,C1-C2-C3-F4 124°; C2-C3-C5-C6 65°; C3-C5-C6-C7 -178°; C5-C6-C7-C8 117°; C5-C6-C9-C10 53°,0.0
2,C1-C2-C3-F4 -4°; C2-C3-C5-C6 176°; C3-C5-C6-C7 -67°; C5-C6-C7-C8 112°; C5-C6-C9-C10 -132°,1.6
3,C1-C2-C3-F4 123°; C2-C3-C5-C6 180°; C3-C5-C6-C7 -66°; C5-C6-C7-C8 112°; C5-C6-C9-C10 49°,1.7
4,C1-C2-C3-F4 -11°; C2-C3-C5-C6 60°; C3-C5-C6-C7 180°; C5-C6-C7-C8 117°; C5-C6-C9-C10 -129°,3.5
5,C1-C2-C3-F4 -131°; C2-C3-C5-C6 -179°; C3-C5-C6-C7 -65°; C5-C6-C7-C8 114°; C5-C6-C9-C10 54°,5.2